# Computed geometry (isolated molecules, Å, at the energy minimum)

## CC(C)CC[C@H](S)Cl, C6H13ClS

21
C6H13ClS
C 0.059 -0.680 -2.425
C -0.272 -0.445 -0.957
C -1.708 0.044 -0.807
C 0.735 0.534 -0.354
C 0.530 0.857 1.124
C 0.455 -0.359 2.031
S 0.113 0.058 3.746
Cl 1.946 -1.352 1.866
H 1.081 -1.039 -2.546
H -0.614 -1.415 -2.867
H -0.041 0.248 -2.992
H -0.172 -1.404 -0.438
H -2.007 0.141 0.237
H -2.403 -0.646 -1.286
H -1.827 1.021 -1.280
H 0.684 1.473 -0.913
H 1.741 0.137 -0.496
H 1.343 1.496 1.475
H -0.397 1.413 1.270
H -0.360 -1.019 1.740
H 1.114 0.939 3.870

Rotational constants (GHz): 2.157, 0.747, 0.625

## COCN(CC#N)C(=O)O, C5H8N2O3

18
C5H8N2O3
C 1.650 1.376 0.253
O 1.238 0.902 -1.022
C 0.936 -0.460 -1.024
N -0.300 -0.760 -0.327
C -1.504 -0.110 -0.805
C -1.758 1.185 -0.152
N -1.956 2.191 0.382
C -0.253 -1.349 0.904
O 0.738 -1.788 1.435
O -1.483 -1.404 1.463
H 2.514 0.812 0.610
H 0.845 1.303 0.986
H 1.914 2.420 0.125
H 0.820 -0.736 -2.070
H 1.716 -1.057 -0.553
H -1.390 0.062 -1.874
H -2.367 -0.750 -0.646
H -1.359 -1.837 2.314

Rotational constants (GHz): 1.484, 1.361, 0.930

## N#CCC/C=C\C(F)(F)F, C6H6F3N

16
C6H6F3N
N -1.456 1.610 -2.962
C -0.566 1.108 -2.423
C 0.525 0.438 -1.713
C 0.003 -0.674 -0.791
C -0.941 -0.136 0.240
C -0.681 0.029 1.536
C 0.629 -0.317 2.170
F 0.671 0.111 3.434
F 0.860 -1.638 2.191
F 1.672 0.240 1.530
H 1.211 0.023 -2.450
H 1.069 1.180 -1.131
H 0.858 -1.162 -0.330
H -0.518 -1.417 -1.395
H -1.918 0.169 -0.117
H -1.418 0.436 2.212

Rotational constants (GHz): 3.258, 0.615, 0.601

## C/C(=C/c1ccc(Cl)cc1)c1ccc(F)cc1, C15H12ClF

29
C15H12ClF
C 1.417 -2.573 1.408
C 0.723 -1.340 0.901
C 0.120 -0.497 1.756
C -0.553 0.778 1.455
C -0.084 1.675 0.490
C -0.739 2.874 0.249
C -1.877 3.188 0.982
Cl -2.698 4.683 0.684
C -2.355 2.328 1.960
C -1.684 1.135 2.193
C 0.713 -1.162 -0.572
C -0.489 -0.969 -1.258
C -0.512 -0.815 -2.637
C 0.686 -0.859 -3.327
F 0.673 -0.711 -4.662
C 1.896 -1.060 -2.690
C 1.898 -1.219 -1.308
H 0.991 -3.467 0.952
H 1.332 -2.652 2.490
H 2.477 -2.560 1.150
H 0.114 -0.779 2.804
H 0.807 1.439 -0.073
H -0.371 3.566 -0.493
H -3.234 2.593 2.528
H -2.051 0.464 2.959
H -1.415 -0.933 -0.701
H -1.436 -0.666 -3.176
H 2.808 -1.091 -3.266
H 2.840 -1.372 -0.799

Rotational constants (GHz): 0.624, 0.238, 0.184

## C/C(=C\c1ccc(Cl)cc1)c1ccc(F)cc1, C15H12ClF

29
C15H12ClF
C -0.395 -1.060 1.546
C -0.331 -0.565 0.130
C 0.201 0.618 -0.231
C 0.892 1.589 0.631
C 1.837 1.207 1.588
C 2.492 2.150 2.369
C 2.205 3.496 2.191
Cl 3.021 4.678 3.158
C 1.286 3.910 1.235
C 0.645 2.955 0.458
C -0.910 -1.442 -0.917
C -0.268 -1.585 -2.152
C -0.796 -2.387 -3.156
C -1.981 -3.055 -2.910
F -2.498 -3.837 -3.872
C -2.644 -2.953 -1.702
C -2.098 -2.150 -0.708
H 0.266 -1.917 1.688
H -1.402 -1.397 1.788
H -0.122 -0.286 2.258
H 0.089 0.921 -1.267
H 2.083 0.161 1.707
H 3.226 1.849 3.102
H 1.085 4.962 1.102
H -0.067 3.274 -0.291
H 0.671 -1.076 -2.320
H -0.298 -2.507 -4.106
H -3.568 -3.491 -1.551
H -2.622 -2.063 0.232

Rotational constants (GHz): 1.867, 0.128, 0.125